## Conformers of O=[N+]([O-])c1nccc(CO)n1, computed (isolated molecules, atoms numbered as in the SMILES, hydrogens last, from a machine-learned potential, ±0.4 kJ/mol)

{"conformer": "1", "shape": "O1-N2-C4-N5 -139°; C7-C8-C9-O10 173°; C8-C9-O10-H16 7°; hydrogen bond O10-H···N11 2.04 Å", "delta_e_kj_per_mol": 0.00}
{"conformer": "2", "shape": "O1-N2-C4-N5 178°; C7-C8-C9-O10 -170°; C8-C9-O10-H16 -14°; hydrogen bond O10-H···N11 2.04 Å", "delta_e_kj_per_mol": 1.29}
{"conformer": "3", "shape": "O1-N2-C4-N5 180°; C7-C8-C9-O10 -1°; C8-C9-O10-H16 179°", "delta_e_kj_per_mol": 2.55}